Reaction enthalpies from bond strengths, calculated (gas phase, 298.15 K, bond dissociation enthalpies in kJ/mol, from a machine-learned potential, ±2 kJ/mol):

CC(=O)CSCC(C)(C)C + methane, C -> CSCC(C)=O + neopentane, CC(C)(C)C; broken S-C in CC(=O)CSCC(C)(C)C 318.5, C-H in methane, C 438.0; formed S-C in CSCC(C)=O 315.0, C-H in neopentane, CC(C)(C)C 428.9; ΔH 756.5 - 743.9 = 12.6 kJ/mol

CC(=O)CSCC(C)=O + chloromethane, CCl -> CSCC(C)=O + CC(=O)CCl; broken S-C in CC(=O)CSCC(C)=O 291.3, C-Cl in chloromethane, CCl 349.7; formed S-C in CSCC(C)=O 315.0, C-Cl in CC(=O)CCl 318.9; ΔH 641.0 - 633.9 = 7.1 kJ/mol

CC(=O)CSCC(N)=O + water, O -> acetic acid, CC(=O)O + CSCC(N)=O; broken C-C in CC(=O)CSCC(N)=O 319.0, O-H in water, O 496.4; formed C-O in acetic acid, CC(=O)O 457.5, C-H in CSCC(N)=O 396.9; ΔH 815.4 - 854.4 = -39.0 kJ/mol